Distorted molecules: calculated positions (bohr) and forces (hartree/bohr, ±0.00018); atoms in the order of the SMILES, hydrogens last

# O=C(/C=C(\O)CCO)CCF

Energy above the relaxed shape: 0.1302 hartree

O1: at (2.485, 1.474, -2.145); force (0.2619, 0.0366, 0.0184)
C2: at (0.402, 1.263, -2.286); force (-0.2350, -0.0017, -0.0630)
C3: at (-0.924, -0.369, -0.695); force (-0.0183, -0.0534, 0.0654)
C4: at (0.306, -1.682, 1.217); force (0.0192, 0.0018, -0.0090)
O5: at (2.897, -1.579, 1.609); force (-0.0228, 0.0482, -0.0409)
C6: at (-1.067, -3.343, 3.080); force (0.1850, -0.0125, 0.0305)
C7: at (-0.506, -2.639, 5.750); force (0.0111, -0.0062, 0.0582)
O8: at (2.031, -3.254, 6.757); force (0.0270, 0.0464, -0.0965)
C9: at (-1.113, 2.725, -4.386); force (-0.0742, -0.0496, 0.1418)
C10: at (0.319, 4.286, -5.792); force (0.0845, 0.0604, -0.0937)
F11: at (-1.257, 5.319, -7.648); force (0.0008, 0.0183, 0.0041)
H12: at (-2.905, -0.860, -0.624); force (-0.0032, 0.0132, -0.0134)
H13: at (3.469, -0.072, 0.266); force (-0.0177, -0.0468, 0.0336)
H14: at (-2.760, -3.666, 2.706); force (-0.1546, -0.0161, -0.0327)
H15: at (-0.159, -5.266, 3.243); force (-0.0038, 0.0122, -0.0224)
H16: at (-1.616, -3.678, 7.146); force (-0.0108, -0.0021, -0.0114)
H17: at (-0.862, -0.712, 6.149); force (-0.0024, 0.0255, 0.0007)
H18: at (3.194, -2.382, 5.228); force (-0.0389, -0.0381, 0.0661)
H19: at (-2.228, 1.466, -5.372); force (-0.0172, -0.0329, -0.0277)
H20: at (-2.707, 3.741, -3.201); force (0.0320, -0.0084, -0.0219)
H21: at (1.837, 3.430, -6.980); force (-0.0106, -0.0088, 0.0135)
H22: at (1.429, 5.645, -4.722); force (-0.0120, 0.0140, 0.0004)

Bond to hydrogen, length, relaxed length, force on H away from its neighbour:
C3–H12 2.042 2.037 -0.0005
O5–H13 2.098 1.877 -0.0599
C6–H14 1.764 2.058 0.1583
C6–H15 2.133 2.062 -0.0143
C7–H16 2.064 2.056 -0.0008
C7–H17 2.000 2.070 0.0251
O8–H18 2.110 1.817 -0.0851
C9–H19 1.949 2.063 0.0451
C9–H20 2.231 2.064 -0.0383
C10–H21 2.109 2.054 -0.0117
C10–H22 2.055 2.054 0.0030

# CC(=O)N[C@@H]1CC[C@H]1OC(F)(F)F

Energy above the relaxed shape: 0.1584 hartree

C1: at (4.308, -0.404, 4.532); force (0.0152, 0.1087, -0.0194)
C2: at (2.746, -0.751, 2.262); force (-0.0219, -0.0112, 0.0188)
O3: at (3.681, -1.605, 0.422); force (0.0163, -0.0168, -0.0576)
N4: at (0.105, -0.445, 2.389); force (0.1227, 0.0556, 0.1935)
C5: at (-1.335, -1.038, 0.652); force (-0.2072, 0.0219, -0.2053)
C6: at (-1.848, -3.356, -0.945); force (0.1348, -0.1031, 0.0439)
C7: at (-2.099, -2.192, -3.312); force (-0.0480, 0.0654, -0.0854)
C8: at (-1.038, 0.260, -2.198); force (-0.0012, -0.0462, 0.0138)
O9: at (-2.407, 2.430, -2.820); force (-0.0593, -0.1056, -0.0386)
C10: at (-1.493, 4.374, -2.153); force (0.0858, 0.1940, 0.0467)
F11: at (1.055, 4.890, -3.047); force (-0.0413, -0.0181, 0.0128)
F12: at (-2.826, 6.403, -2.865); force (-0.0053, -0.0072, -0.0218)
F13: at (-1.311, 4.890, 0.395); force (0.0089, -0.0289, 0.0001)
H14: at (4.908, -2.093, 5.251); force (0.0140, -0.0408, 0.0207)
H15: at (3.095, 0.723, 5.727); force (0.0069, -0.0022, 0.0227)
H16: at (6.103, 0.987, 4.019); force (-0.0465, -0.0420, 0.0115)
H17: at (-0.684, 0.550, 3.926); force (0.0222, -0.0199, -0.0259)
H18: at (-3.405, -0.283, 0.873); force (0.0335, -0.0092, 0.0150)
H19: at (0.327, -4.360, -1.021); force (-0.0555, 0.0186, 0.0037)
H20: at (-2.992, -4.912, -0.557); force (-0.0256, -0.0187, 0.0216)
H21: at (-4.112, -1.987, -3.975); force (0.0099, 0.0078, 0.0180)
H22: at (-1.350, -2.747, -5.177); force (0.0149, -0.0096, 0.0189)
H23: at (0.879, 0.490, -2.634); force (0.0265, 0.0074, -0.0077)

Bond to hydrogen, length, relaxed length, force on H away from its neighbour:
C1–H14 1.931 2.056 0.0477
C1–H15 2.042 2.056 0.0080
C1–H16 2.328 2.054 -0.0635
N4–H17 1.994 1.896 -0.0387
C5–H18 2.214 2.056 -0.0330
C6–H19 2.397 2.051 -0.0583
C6–H20 1.970 2.053 0.0339
C7–H21 2.129 2.057 -0.0142
C7–H22 2.085 2.050 -0.0090
C8–H23 1.979 2.052 0.0282

# C#CCN(C=O)Cc1ccco1

Energy above the relaxed shape: 0.0258 hartree

C1: at (0.927, -6.446, -1.128); force (0.1583, -0.1989, -0.0078)
C2: at (-0.382, -4.813, -1.068); force (-0.1869, 0.2365, 0.0092)
C3: at (-2.174, -2.471, -0.961); force (0.0241, -0.0293, -0.0026)
N4: at (-1.179, -0.367, -2.410); force (-0.0001, -0.0048, 0.0018)
C5: at (-2.621, 0.697, -4.250); force (-0.0009, -0.0005, -0.0004)
O6: at (-4.713, -0.011, -4.866); force (0.0009, 0.0004, 0.0002)
C7: at (1.268, 0.654, -1.728); force (0.0002, 0.0002, 0.0002)
C8: at (1.312, 1.716, 0.872); force (0.0000, -0.0005, 0.0000)
C9: at (2.444, 0.970, 3.048); force (-0.0004, 0.0007, -0.0001)
C10: at (1.692, 2.752, 4.944); force (0.0001, -0.0002, -0.0003)
C11: at (0.157, 4.426, 3.764); force (-0.0002, 0.0005, 0.0006)
O12: at (-0.101, 3.828, 1.278); force (0.0002, 0.0001, -0.0001)
H13: at (2.150, -8.034, -1.203); force (-0.0003, 0.0008, 0.0002)
H14: at (-4.014, -2.922, -1.760); force (0.0023, -0.0022, -0.0002)
H15: at (-2.432, -1.906, 1.007); force (0.0022, -0.0024, -0.0005)
H16: at (-1.669, 2.307, -5.153); force (0.0000, 0.0001, 0.0000)
H17: at (1.739, 2.111, -3.106); force (0.0001, 0.0002, 0.0000)
H18: at (2.696, -0.827, -1.847); force (-0.0001, 0.0000, 0.0000)
H19: at (3.648, -0.652, 3.268); force (0.0002, -0.0002, 0.0000)
H20: at (2.219, 2.776, 6.906); force (0.0000, 0.0001, 0.0000)
H21: at (-0.853, 6.073, 4.389); force (0.0002, -0.0004, -0.0001)

Bond to hydrogen, length, relaxed length, force on H away from its neighbour:
C1–H13 2.006 2.006 -0.0008
C3–H14 2.056 2.056 -0.0015
C3–H15 2.064 2.064 -0.0014
C5–H16 2.077 2.077 0.0001
C7–H17 2.060 2.060 0.0002
C7–H18 2.061 2.061 -0.0001
C9–H19 2.032 2.032 0.0003
C10–H20 2.032 2.032 0.0000
C11–H21 2.031 2.031 -0.0005

# C=C(C)C=C=CCC(=C)C

Energy above the relaxed shape: 0.0680 hartree

C1: at (-0.262, 6.786, -3.614); force (-0.0242, 0.0854, -0.0460)
C2: at (0.123, 4.687, -2.459); force (-0.0578, -0.0071, 0.0791)
C3: at (1.756, 2.824, -3.190); force (0.1337, -0.0660, -0.0379)
C4: at (-1.351, 4.136, -0.126); force (0.0018, 0.0081, 0.0133)
C5: at (-0.978, 2.194, 1.427); force (-0.0169, 0.0687, -0.0636)
C6: at (-0.779, 0.235, 2.732); force (0.0840, -0.0248, 0.1029)
C7: at (-2.014, -2.168, 2.563); force (-0.0462, -0.0516, -0.0113)
C8: at (-0.478, -4.518, 2.040); force (0.0344, 0.0761, -0.0554)
C9: at (-0.052, -6.272, 3.657); force (-0.0040, -0.0360, 0.0274)
C10: at (1.056, -4.284, -0.339); force (-0.0205, -0.0708, -0.0403)
H11: at (-1.676, 8.266, -2.993); force (0.0191, -0.0230, -0.0040)
H12: at (0.686, 7.245, -5.415); force (-0.0031, -0.0041, 0.0129)
H13: at (3.387, 2.275, -1.766); force (-0.0338, 0.0178, -0.0175)
H14: at (2.903, 3.392, -4.918); force (-0.0152, -0.0054, 0.0174)
H15: at (1.056, 0.974, -3.625); force (-0.0173, -0.0075, -0.0014)
H16: at (-2.655, 5.640, 0.435); force (0.0006, -0.0081, -0.0004)
H17: at (0.793, 0.411, 4.485); force (-0.0402, -0.0061, -0.0452)
H18: at (-2.986, -2.714, 4.298); force (-0.0083, 0.0131, 0.0018)
H19: at (-3.391, -2.024, 0.987); force (0.0002, -0.0020, 0.0106)
H20: at (-1.121, -6.227, 5.317); force (-0.0114, -0.0037, 0.0283)
H21: at (1.114, -7.877, 3.352); force (0.0092, -0.0077, -0.0051)
H22: at (2.314, -6.052, -0.517); force (-0.0197, 0.0252, -0.0014)
H23: at (2.277, -2.748, -0.540); force (0.0148, 0.0308, 0.0068)
H24: at (-0.252, -4.245, -2.109); force (0.0211, -0.0012, 0.0291)

Bond to hydrogen, length, relaxed length, force on H away from its neighbour:
C1–H11 2.139 2.043 -0.0297
C1–H12 2.086 2.042 -0.0134
C3–H13 2.234 2.061 -0.0402
C3–H14 2.150 2.056 -0.0235
C3–H15 2.025 2.061 0.0131
C4–H16 2.068 2.051 -0.0064
C6–H17 2.361 2.052 -0.0608
C7–H18 2.062 2.062 0.0020
C7–H19 2.098 2.064 -0.0082
C9–H20 1.975 2.045 0.0299
C9–H21 2.007 2.043 0.0123
C10–H22 2.177 2.056 -0.0317
C10–H23 1.972 2.061 0.0325
C10–H24 2.201 2.064 -0.0360

# OB(O)CC#CCF

Energy above the relaxed shape: 0.0075 hartree

O1: at (2.111, 3.477, 4.802); force (0.0228, -0.0103, 0.0352)
B2: at (1.404, 1.714, 3.097); force (-0.0062, -0.0106, 0.0012)
O3: at (1.869, -0.769, 3.556); force (0.0108, 0.0080, 0.0161)
C4: at (-0.106, 2.580, 0.676); force (0.0011, 0.0128, 0.0177)
C5: at (-0.541, 0.599, -1.081); force (-0.0080, 0.0004, 0.0034)
C6: at (-0.947, -1.167, -2.426); force (-0.0151, -0.0301, -0.0250)
C7: at (-1.544, -3.247, -4.199); force (0.0150, 0.0140, -0.0179)
F8: at (-3.966, -4.158, -4.008); force (-0.0048, 0.0009, 0.0089)
H9: at (3.027, 2.730, 6.300); force (-0.0211, 0.0148, -0.0346)
H10: at (1.353, -1.894, 2.270); force (-0.0064, -0.0064, -0.0126)
H11: at (0.948, 4.011, -0.262); force (0.0110, 0.0172, -0.0066)
H12: at (-1.847, 3.524, 1.286); force (0.0001, -0.0047, -0.0023)
H13: at (-1.361, -2.584, -6.208); force (0.0035, -0.0052, 0.0199)
H14: at (-0.232, -4.798, -3.846); force (-0.0025, -0.0007, -0.0033)

Bond to hydrogen, length, relaxed length, force on H away from its neighbour:
O1–H9 1.908 1.813 -0.0431
O3–H10 1.785 1.816 0.0150
C4–H11 2.010 2.063 0.0211
C4–H12 2.072 2.066 -0.0029
C7–H13 2.123 2.057 -0.0201
C7–H14 2.062 2.057 -0.0016

# O=C(O)C/C=N/Cc1ccncc1

Energy above the relaxed shape: 0.3209 hartree

O1: at (2.315, 8.600, -2.682); force (0.0024, -0.0895, 0.0241)
C2: at (2.264, 6.206, -2.140); force (-0.0845, 0.1560, -0.1628)
O3: at (3.346, 5.220, -0.420); force (0.0353, -0.1361, 0.0867)
C4: at (0.481, 4.629, -4.026); force (-0.0832, -0.0428, 0.1857)
C5: at (0.057, 1.604, -3.386); force (0.0429, 0.0652, 0.0091)
N6: at (1.264, 0.534, -1.487); force (-0.0274, 0.0692, -0.0789)
C7: at (0.962, -2.044, -1.492); force (-0.0651, -0.0880, 0.0303)
C8: at (-0.329, -2.795, 1.080); force (0.1816, 0.1458, 0.0297)
C9: at (-2.231, -4.199, 1.169); force (-0.0743, -0.0347, 0.1575)
C10: at (-3.365, -4.979, 3.477); force (0.1677, 0.1386, 0.0495)
N11: at (-2.167, -3.921, 5.735); force (-0.0500, -0.0319, -0.0316)
C12: at (-0.250, -2.302, 5.710); force (0.0311, 0.0256, -0.0727)
C13: at (1.055, -1.475, 3.462); force (-0.4616, -0.3498, 0.0024)
H14: at (2.713, 3.143, -0.651); force (0.0253, 0.0442, 0.0222)
H15: at (-1.729, 5.363, -3.572); force (0.0603, -0.0119, -0.0124)
H16: at (0.673, 4.785, -5.814); force (0.0246, 0.0183, -0.1229)
H17: at (-1.164, 0.787, -4.861); force (0.0064, -0.0135, 0.0142)
H18: at (2.717, -3.030, -1.342); force (0.0159, -0.0044, -0.0134)
H19: at (-0.442, -2.970, -3.060); force (0.0406, 0.0275, 0.0274)
H20: at (-2.844, -5.059, -0.214); force (-0.0626, -0.0755, -0.1513)
H21: at (-4.653, -6.114, 4.055); force (-0.0890, -0.0771, 0.0163)
H22: at (0.407, -1.323, 7.330); force (-0.0036, -0.0064, 0.0276)
H23: at (2.276, -0.585, 3.343); force (0.3671, 0.2713, -0.0367)

Bond to hydrogen, length, relaxed length, force on H away from its neighbour:
O3–H14 2.184 1.863 -0.0517
C4–H15 2.373 2.062 -0.0622
C4–H16 1.805 2.062 0.1259
C5–H17 2.082 2.069 -0.0085
C7–H18 2.019 2.062 0.0150
C7–H19 2.299 2.069 -0.0545
C9–H20 1.740 2.044 0.1796
C10–H21 1.811 2.045 0.1168
C12–H22 2.004 2.045 0.0180
C13–H23 1.516 2.044 0.4579

# CCCOC(=O)/C=C/P(C)C

Energy above the relaxed shape: 0.0129 hartree

C1: at (-5.662, -3.290, -5.286); force (0.0048, -0.0411, 0.0116)
C2: at (-5.410, -0.560, -5.726); force (-0.0441, 0.0345, 0.0561)
C3: at (-4.757, 0.890, -3.200); force (0.0003, -0.0118, -0.0370)
O4: at (-2.254, 0.088, -2.544); force (-0.0050, -0.0106, -0.0137)
C5: at (-1.356, 1.081, -0.454); force (-0.0045, 0.0136, 0.0230)
O6: at (-2.553, 2.582, 0.809); force (0.0090, -0.0039, -0.0008)
C7: at (1.189, 0.099, 0.144); force (0.0121, 0.0171, 0.0312)
C8: at (2.458, 0.885, 2.251); force (-0.0151, -0.0123, -0.0263)
P9: at (5.570, -0.292, 3.021); force (0.0081, -0.0020, -0.0027)
C10: at (7.077, 2.750, 3.806); force (0.0033, 0.0051, 0.0137)
C11: at (4.930, -1.448, 6.235); force (-0.0183, 0.0214, 0.0028)
H12: at (-7.106, -3.739, -3.859); force (0.0028, 0.0048, -0.0036)
H13: at (-6.243, -4.270, -7.002); force (0.0029, -0.0016, 0.0000)
H14: at (-3.890, -4.178, -4.568); force (-0.0108, 0.0075, -0.0085)
H15: at (-7.298, 0.216, -6.270); force (0.0143, -0.0041, -0.0012)
H16: at (-4.112, -0.109, -7.119); force (0.0271, 0.0099, -0.0265)
H17: at (-6.078, 0.498, -1.670); force (0.0019, -0.0023, -0.0017)
H18: at (-4.718, 2.902, -3.568); force (-0.0007, 0.0043, 0.0029)
H19: at (1.988, -1.245, -1.129); force (0.0050, -0.0065, -0.0069)
H20: at (1.542, 2.219, 3.496); force (-0.0033, 0.0042, 0.0016)
H21: at (7.487, 3.819, 2.062); force (-0.0079, -0.0011, 0.0102)
H22: at (8.925, 2.434, 4.731); force (-0.0081, -0.0029, -0.0048)
H23: at (5.894, 3.789, 5.226); force (0.0091, -0.0025, -0.0177)
H24: at (3.835, -3.168, 6.108); force (-0.0015, -0.0047, 0.0006)
H25: at (3.794, -0.015, 7.323); force (0.0127, -0.0137, -0.0074)
H26: at (6.697, -1.827, 7.169); force (0.0059, -0.0012, 0.0051)

Bond to hydrogen, length, relaxed length, force on H away from its neighbour:
C1–H12 2.079 2.060 -0.0055
C1–H13 2.060 2.056 -0.0001
C1–H14 2.108 2.056 -0.0151
C2–H15 2.112 2.063 -0.0140
C2–H16 1.957 2.061 0.0391
C3–H17 2.059 2.060 -0.0020
C3–H18 2.046 2.058 0.0037
C7–H19 2.016 2.045 0.0107
C8–H20 2.042 2.059 0.0052
C10–H21 2.086 2.057 -0.0106
C10–H22 2.091 2.061 -0.0088
C10–H23 2.120 2.062 -0.0182
C11–H24 2.043 2.058 0.0047
C11–H25 2.128 2.061 -0.0198
C11–H26 2.034 2.059 0.0077